Effects of one substituent (computed, gas phase, 298.15 K, ±2 kJ/mol)

**Bond dissociation enthalpy**

substituent: molecule; product; bond dissociation enthalpy (kJ/mol)
- isopropyl: COC(=O)c1ccnc(C(C)C)n1; COC(=O)c1c[c]nc(C(C)C)n1 + [H]; 446
- aminomethyl: COC(=O)c1ccnc(CN)n1; COC(=O)c1c[c]nc(CN)n1 + [H]; 447
- methoxycarbonyl: COC(=O)c1ccnc(C(=O)OC)n1; COC(=O)c1c[c]nc(C(=O)OC)n1 + [H]; 449
- acetamido: COC(=O)c1ccnc(NC(C)=O)n1; COC(=O)c1c[c]nc(NC(C)=O)n1 + [H]; 450
- chloro: COC(=O)c1ccnc(Cl)n1; COC(=O)c1c[c]nc(Cl)n1 + [H]; 452

- methylthio: CSCOC(=O)C(N)Br; [CH2]SC + NC(Br)C([O])=O; 353
- acetyl: CC(=O)COC(=O)C(N)Br; [CH2]C(C)=O + NC(Br)C([O])=O; 356
- carbamoyl: NC(=O)COC(=O)C(N)Br; [CH2]C(N)=O + NC(Br)C([O])=O; 375
- methyl: CCOC(=O)C(N)Br; [CH2]C + NC(Br)C([O])=O; 391
- fluoro: NC(Br)C(=O)OCF; NC(Br)C([O])=O + [CH2]F; 404

**Oxime formation with NO**

substituent: molecule; product; reaction enthalpy (kJ/mol)
- vinyl: C=CC(=O)CO; C=CC(CO)=NO + O; -40
- fluoromethyl: O=C(CO)CF; OCC(CF)=NO + O; -40
- cyanomethyl: N#CCC(=O)CO; N#CCC(CO)=NO + O; -39
- ethyl: CCC(=O)CO; CCC(CO)=NO + O; -36
- hydroxymethyl: O=C(CO)CO; OCC(CO)=NO + O; -34